**Conformers (computed, isolated molecules, atoms numbered as in the SMILES, hydrogens last, machine-learned potential, ±0.1 kcal/mol)**

CC(=O)CS(=O)(=O)c1cc2c(c3ncnnc13)CS2

conformer  shape                                                 relative energy (kcal/mol)
1          C1-C2-C4-S5 96°; C2-C4-S5-O6 -52°; C4-S5-C8-C9 -124°  0.00
2          C1-C2-C4-S5 177°; C2-C4-S5-O6 71°; C4-S5-C8-C9 134°   1.73

O=C(Nc1nccs1)c1c(C(F)F)noc1S

conformer  shape                                                                                             relative energy (kcal/mol)
1          O1-C2-N3-C4 1°; C2-N3-C4-N5 -179°; O1-C2-C9-C10 -170°; C9-C10-C11-F12 59°; O15-C16-S17-H22 176°   0.00
2          O1-C2-N3-C4 0°; C2-N3-C4-N5 -178°; O1-C2-C9-C10 -172°; C9-C10-C11-F12 -57°; O15-C16-S17-H22 -3°   1.85
3          O1-C2-N3-C4 1°; C2-N3-C4-N5 -179°; O1-C2-C9-C10 -164°; C9-C10-C11-F12 -62°; O15-C16-S17-H22 173°  3.16
4          O1-C2-N3-C4 -1°; C2-N3-C4-N5 179°; O1-C2-C9-C10 -19°; C9-C10-C11-F12 174°; O15-C16-S17-H22 -33°   5.78

CCO[C@@H]1CCCC[C@@H](CCO)C1

conformer  shape                                                                                                                                relative energy (kcal/mol)
1          C1-C2-O3-C4 -174°; C2-O3-C4-C5 -65°; C8-C9-C10-C11 -177°; C9-C10-C11-O12 48°; C10-C11-O12-H33 -73°; hydrogen bond O12-H···O3 2.05 Å  0.00
2          C1-C2-O3-C4 -174°; C2-O3-C4-C5 -67°; C8-C9-C10-C11 -177°; C9-C10-C11-O12 61°; C10-C11-O12-H33 -59°                                   3.98
3          C1-C2-O3-C4 -178°; C2-O3-C4-C5 -154°; C8-C9-C10-C11 62°; C9-C10-C11-O12 174°; C10-C11-O12-H33 59°                                    4.07
4          C1-C2-O3-C4 -173°; C2-O3-C4-C5 -67°; C8-C9-C10-C11 -176°; C9-C10-C11-O12 177°; C10-C11-O12-H33 -56°                                  4.22
5          C1-C2-O3-C4 171°; C2-O3-C4-C5 -169°; C8-C9-C10-C11 -177°; C9-C10-C11-O12 171°; C10-C11-O12-H33 62°                                   4.34

CCO[C@@H]1CCCC[C@H](CCO)C1

conformer  shape                                                                                                                              relative energy (kcal/mol)
1          C1-C2-O3-C4 -78°; C2-O3-C4-C5 -74°; C8-C9-C10-C11 -59°; C9-C10-C11-O12 -67°; C10-C11-O12-H33 72°; hydrogen bond O12-H···O3 1.82 Å  0.00
2          C1-C2-O3-C4 -178°; C2-O3-C4-C5 -153°; C8-C9-C10-C11 164°; C9-C10-C11-O12 -62°; C10-C11-O12-H33 -179°                               0.33
3          C1-C2-O3-C4 -178°; C2-O3-C4-C5 -150°; C8-C9-C10-C11 55°; C9-C10-C11-O12 56°; C10-C11-O12-H33 63°                                   0.62
4          C1-C2-O3-C4 171°; C2-O3-C4-C5 -170°; C8-C9-C10-C11 65°; C9-C10-C11-O12 58°; C10-C11-O12-H33 179°                                   0.68
5          C1-C2-O3-C4 -175°; C2-O3-C4-C5 -75°; C8-C9-C10-C11 56°; C9-C10-C11-O12 56°; C10-C11-O12-H33 63°                                    0.81